Enthalpies of homolysis, calculated (isolated molecules, 298.15 K, ±2 kJ/mol)

C=CC1CCC(SC)C(CO)C1

| bond | radicals formed | enthalpy of homolysis (kJ/mol) |
| --- | --- | --- |
| C-H | [CH]=CC1CCC(SC)C(CO)C1 + [H] | 464.4 |
| C-H | C=[C]C1CCC(SC)C(CO)C1 + [H] | 452.1 |
| O-H | C=CC1CCC(SC)C(C[O])C1 + [H] | 436.6 |
| C-H | C=CC1[CH]C(CO)C(SC)CC1 + [H] | 419.0 |
| C-H | C=CC1[CH]CC(SC)C(CO)C1 + [H] | 416.5 |
| C-C | [CH]=C + CSC1CC[CH]CC1CO | 414.9 |
| C-H | C=CC1C[CH]C(SC)C(CO)C1 + [H] | 414.3 |
| C-H | C=CC1CCC(SC)[C](CO)C1 + [H] | 408.6 |
| C-O | [CH2]C1CC(C=C)CCC1SC + [OH] | 397.8 |
| C-H | C=CC1CCC(SC)C([CH]O)C1 + [H] | 393.8 |
| C-H | [CH2]SC1CCC(C=C)CC1CO + [H] | 391.1 |
| C-H | C=CC1CC[C](SC)C(CO)C1 + [H] | 386.7 |
| C-C | C=CC1C[CH]C(SC)CC1 + [CH2]O | 358.7 |
| C-H | C=C[C]1CCC(SC)C(CO)C1 + [H] | 347.5 |
| C-S | C=CC1CCC([S])C(CO)C1 + [CH3] | 309.0 |
| C-S | C=CC1CC[CH]C(CO)C1 + C[S] | 306.2 |

COc1ccc(CC(=O)N(C)C)cc1

| bond | radicals formed | enthalpy of homolysis (kJ/mol) |
| --- | --- | --- |
| C-H | COc1[c]cc(CC(=O)N(C)C)cc1 + [H] | 470.4 |
| C-H | COc1c[c]c(CC(=O)N(C)C)cc1 + [H] | 469.7 |
| C-O | C[O] + CN(C)C(=O)Cc1cc[c]cc1 | 426.0 |
| C-C | COc1cc[c]cc1 + [CH2]C(=O)N(C)C | 421.8 |
| C-H | [CH2]Oc1ccc(CC(=O)N(C)C)cc1 + [H] | 408.3 |
| C-H | [CH2]N(C)C(=O)Cc1ccc(OC)cc1 + [H] | 386.5 |
| C-N | COc1ccc(C[C]=O)cc1 + C[N]C | 380.4 |
| C-N | C[N]C(=O)Cc1ccc(OC)cc1 + [CH3] | 368.7 |
| C-H | COc1ccc([CH]C(=O)N(C)C)cc1 + [H] | 358.6 |
| C-C | [CH2]c1ccc(OC)cc1 + CN(C)[C]=O | 304.1 |
| C-O | [CH3] + CN(C)C(=O)Cc1ccc([O])cc1 | 268.6 |

COc1cc(N(C)C)[nH]n1

| bond | radicals formed | enthalpy of homolysis (kJ/mol) |
| --- | --- | --- |
| C-H | COc1[c]c(N(C)C)[nH]n1 + [H] | 508.3 |
| C-O | C[O] + CN(C)c1c[c]n[nH]1 | 449.6 |
| C-N | COc1c[c][nH]n1 + C[N]C | 424.5 |
| C-H | [CH2]Oc1cc(N(C)C)[nH]n1 + [H] | 411.6 |
| C-H | [CH2]N(C)c1cc(OC)n[nH]1 + [H] | 387.2 |
| N-H | COC1=N[N]C(N(C)C)=C1 + [H] | 354.8 |
| C-N | C[N]c1cc(OC)n[nH]1 + [CH3] | 273.9 |
| C-O | [CH3] + CN(C)c1cc([O])n[nH]1 | 262.2 |

CN(C)C(O)C=Cc1ccc(N)cc1

| bond | radicals formed | enthalpy of homolysis (kJ/mol) |
| --- | --- | --- |
| C-C | [CH]=CC(O)N(C)C + Nc1cc[c]cc1 | 495.2 |
| C-H | CN(C)C(O)C=Cc1c[c]c(N)cc1 + [H] | 473.3 |
| C-H | CN(C)C(O)C=Cc1[c]cc(N)cc1 + [H] | 469.3 |
| C-H | CN(C)C(O)[C]=Cc1ccc(N)cc1 + [H] | 458.7 |
| O-H | CN(C)C([O])C=Cc1ccc(N)cc1 + [H] | 446.3 |
| C-N | CN(C)C(O)C=Cc1cc[c]cc1 + [NH2] | 437.6 |
| C-H | CN(C)C(O)C=[C]c1ccc(N)cc1 + [H] | 431.9 |
| C-C | CN(C)[CH]O + [CH]=Cc1ccc(N)cc1 | 402.4 |
| C-H | [CH2]N(C)C(O)C=Cc1ccc(N)cc1 + [H] | 385.0 |
| N-H | CN(C)C(O)C=Cc1ccc([NH])cc1 + [H] | 371.9 |
| C-N | [CH3] + C[N]C(O)C=Cc1ccc(N)cc1 | 331.5 |
| C-H | CN(C)[C](O)C=Cc1ccc(N)cc1 + [H] | 313.6 |
| C-O | CN(C)[CH]C=Cc1ccc(N)cc1 + [OH] | 311.7 |
| C-N | C[N]C + Nc1ccc(C=C[CH]O)cc1 | 256.4 |

C=Cc1cccc(NC(=O)CC(C)=O)c1

| bond | radicals formed | enthalpy of homolysis (kJ/mol) |
| --- | --- | --- |
| C-C | [CH]=C + CC(=O)CC(=O)Nc1c[c]ccc1 | 485.4 |
| C-H | C=Cc1cc[c]c(NC(=O)CC(C)=O)c1 + [H] | 476.0 |
| C-H | C=Cc1[c]ccc(NC(=O)CC(C)=O)c1 + [H] | 473.0 |
| C-N | C=Cc1c[c]ccc1 + CC(=O)CC([NH])=O | 472.6 |
| C-H | C=Cc1c[c]cc(NC(=O)CC(C)=O)c1 + [H] | 472.1 |
| C-H | C=Cc1[c]c(NC(=O)CC(C)=O)ccc1 + [H] | 470.7 |
| C-H | [CH]=Cc1cccc(NC(=O)CC(C)=O)c1 + [H] | 465.0 |
| C-H | C=[C]c1cccc(NC(=O)CC(C)=O)c1 + [H] | 434.1 |
| N-H | C=Cc1cccc([N]C(=O)CC(C)=O)c1 + [H] | 417.4 |
| C-H | [CH2]C(=O)CC(=O)Nc1cccc(C=C)c1 + [H] | 402.2 |
| C-H | C=Cc1cccc(NC(=O)[CH]C(C)=O)c1 + [H] | 379.1 |
| C-N | C=Cc1cccc([NH])c1 + CC(=O)C[C]=O | 362.5 |
| C-C | C=Cc1cccc(NC(=O)C[C]=O)c1 + [CH3] | 362.4 |
| C-C | C=Cc1cccc(N[C]=O)c1 + [CH2]C(C)=O | 347.9 |
| C-C | [CH2]C(=O)Nc1cccc(C=C)c1 + C[C]=O | 340.1 |

COC(N)C(=O)OC[N+](=O)[O-]

| bond | radicals formed | enthalpy of homolysis (kJ/mol) |
| --- | --- | --- |
| N-H | COC([NH])C(=O)OC[N+](=O)[O-] + [H] | 437.0 |
| C-H | COC(N)C(=O)O[CH][N+](=O)[O-] + [H] | 418.8 |
| C-O | COC(N)[C]=O + [O]C[N+](=O)[O-] | 410.2 |
| C-H | [CH2]OC(N)C(=O)OC[N+](=O)[O-] + [H] | 409.1 |
| C-C | CO[CH]N + O=[C]OC[N+](=O)[O-] | 375.0 |
| C-O | COC(N)C([O])=O + [CH2][N+](=O)[O-] | 369.6 |
| C-O | [CH3] + NC([O])C(=O)OC[N+](=O)[O-] | 362.2 |
| C-H | CO[C](N)C(=O)OC[N+](=O)[O-] + [H] | 334.0 |
| C-N | CO[CH]C(=O)OC[N+](=O)[O-] + [NH2] | 328.7 |
| C-O | C[O] + N[CH]C(=O)OC[N+](=O)[O-] | 282.6 |
| C-N | [CH2]OC(=O)C(N)OC + O=[N+][O-] | 247.0 |

COc1ccc(C(F)(F)F)s1

| bond | radicals formed | enthalpy of homolysis (kJ/mol) |
| --- | --- | --- |
| C-F | COc1ccc([C](F)F)s1 + [F] | 493.2 |
| C-H | COc1[c]cc(C(F)(F)F)s1 + [H] | 489.1 |
| C-H | COc1c[c]c(C(F)(F)F)s1 + [H] | 487.5 |
| C-C | COc1cc[c]s1 + F[C](F)F | 478.7 |
| C-O | C[O] + FC(F)(F)c1cc[c]s1 | 433.3 |
| C-H | [CH2]Oc1ccc(C(F)(F)F)s1 + [H] | 413.4 |
| C-O | [CH3] + [O]c1ccc(C(F)(F)F)s1 | 219.0 |

C=CCN(C)C(=O)CC(N)=O

| bond | radicals formed | enthalpy of homolysis (kJ/mol) |
| --- | --- | --- |
| N-H | C=CCN(C)C(=O)CC([NH])=O + [H] | 480.3 |
| C-H | [CH]=CCN(C)C(=O)CC(N)=O + [H] | 467.9 |
| C-H | C=[C]CN(C)C(=O)CC(N)=O + [H] | 457.3 |
| C-N | C=CCN(C)C(=O)C[C]=O + [NH2] | 427.8 |
| C-N | C=CC[N]C + NC(=O)C[C]=O | 395.9 |
| C-H | [CH2]N(CC=C)C(=O)CC(N)=O + [H] | 393.7 |
| C-H | C=CCN(C)C(=O)[CH]C(N)=O + [H] | 392.8 |
| C-C | [CH]=C + [CH2]N(C)C(=O)CC(N)=O | 392.7 |
| C-N | C=CC[N]C(=O)CC(N)=O + [CH3] | 383.1 |
| C-C | [CH2]C(=O)N(C)CC=C + N[C]=O | 361.8 |
| C-C | C=CCN(C)[C]=O + [CH2]C(N)=O | 355.2 |
| C-H | C=C[CH]N(C)C(=O)CC(N)=O + [H] | 350.3 |
| C-N | [CH2]C=C + C[N]C(=O)CC(N)=O | 323.2 |